# Bonds broken and formed, calculated (gas phase, 298.15 K, bond dissociation enthalpies in kJ/mol, ±1.7 kJ/mol)

O=C=CCl + methane (C) -> chloromethane (CCl) + ketene (C=C=O); broken Cl-C in O=C=CCl 328.3, C-H in methane (C) 438.0; formed Cl-C in chloromethane (CCl) 349.7, C-H in ketene (C=C=O) 443.3; ΔH 766.3 - 793.0 = -26.7 kJ/mol

O=C=CF + hydrogen sulfide (S) -> O=C=CS + hydrogen fluoride (F); broken C-F in O=C=CF 415.7, S-H in hydrogen sulfide (S) 380.5; formed C-S in O=C=CS 323.0, F-H in hydrogen fluoride (F) 570.3; ΔH 796.2 - 893.3 = -97.1 kJ/mol

O=C=CO + hydrogen ([H][H]) -> ketene (C=C=O) + water (O); broken C-O in O=C=CO 364.4, H-H in hydrogen ([H][H]) 435.4; formed C-H in ketene (C=C=O) 443.3, O-H in water (O) 496.4; ΔH 799.8 - 939.7 = -139.9 kJ/mol